# Calculated tautomeric equilibria (gas phase, 298.15 K, machine-learned potential, ±0.02 eV)

tautomer A: tautomer B | ΔH (A to B) (eV) | ΔG (A to B) (eV)
NC(O)=CN=C(O)OCC=O: NC(=O)CNC(=O)OCC=O | -1.715 | -1.684
NC(=O)CN=C(O)OC=CO: NC(=O)CNC(=O)OCC=O | -1.074 | -1.081
N=C(O)CN=C(O)OCC=O: NC(=O)CNC(=O)OCC=O | -1.358 | -1.340
NC(O)=CN=C(O)OC=CO: NC(=O)CNC(=O)OCC=O | -1.953 | -1.954
N=C(O)CN=C(O)OCCl: NC(=O)CNC(=O)OCCl | -1.382 | -1.369
N=C(O)CNC(=O)OCCl: NC(=O)CNC(=O)OCCl | -0.624 | -0.633
NC(O)=CNC(=O)OCCl: NC(=O)CNC(=O)OCCl | -0.983 | -0.998
NC(=O)CN=C(O)OCCl: NC(=O)CNC(=O)OCCl | -0.744 | -0.775
N=C(O)CNC(=O)OCF: NC(=O)CNC(=O)OCF | -0.535 | -0.554
NC(O)=CN=C(O)OCF: NC(=O)CNC(=O)OCF | -1.682 | -1.681
N=C(O)CN=C(O)OCF: NC(=O)CNC(=O)OCF | -1.334 | -1.329
NC(=O)CN=C(O)OCF: NC(=O)CNC(=O)OCF | -0.754 | -0.785
N=C(O)COC(=O)NC=C(O)O: NC(=O)COC(=O)NCC(=O)O | -1.478 | -1.513
NC(=O)COC(O)=NC=C(O)O: NC(=O)COC(=O)NCC(=O)O | -1.668 | -1.665
NC(=O)COC(O)=NCC(=O)O: NC(=O)COC(=O)NCC(=O)O | -0.800 | -0.807
NC(O)=COC(=O)NC=C(O)O: NC(=O)COC(=O)NCC(=O)O | -2.030 | -2.052
NC(O)=COC(=O)NCC(F)(F)F: NC(=O)COC(=O)NCC(F)(F)F | -1.102 | -1.067
N=C(O)COC(=O)NCC(F)(F)F: NC(=O)COC(=O)NCC(F)(F)F | -0.527 | -0.509
NC(O)=COC(O)=NCC(F)(F)F: NC(=O)COC(=O)NCC(F)(F)F | -1.781 | -1.793
N=C(O)COC(O)=NCC(F)(F)F: NC(=O)COC(=O)NCC(F)(F)F | -1.329 | -1.332
NC(=O)COC(O)=NCC1CC1: NC(=O)COC(=O)NCC1CC1 | -0.842 | -0.840
N=C(O)COC(=O)NCC1CC1: NC(=O)COC(=O)NCC1CC1 | -0.537 | -0.515
NC(O)=COC(=O)NCC1CC1: NC(=O)COC(=O)NCC1CC1 | -1.060 | -1.049
N=C(O)COC(O)=NCC1CC1: NC(=O)COC(=O)NCC1CC1 | -1.394 | -1.393
NC(O)=COC(=O)NCC=O: NC(=O)COC(=O)NCC=O | -1.110 | -1.055
NC(=O)COC(O)=NC=CO: NC(=O)COC(=O)NCC=O | -0.948 | -0.944
N=C(O)COC(O)=NC=CO: NC(=O)COC(=O)NCC=O | -1.473 | -1.456
N=C(O)COC(=O)NC=CO: NC(=O)COC(=O)NCC=O | -0.750 | -0.758
NC(O)=COC(=O)NCS: NC(=O)COC(=O)NCS | -1.077 | -1.059
N=C(O)COC(=O)NCS: NC(=O)COC(=O)NCS | -0.500 | -0.500
NC(O)=COC(O)=NCS: NC(=O)COC(=O)NCS | -1.934 | -1.939
N=C(O)COC(O)=NCS: NC(=O)COC(=O)NCS | -1.309 | -1.337
N=C(O)COC(=O)NC[N+](=O)[O-]: NC(=O)COC(=O)NC[N+](=O)[O-] | -0.557 | -0.550
NC(=O)COC(=O)NC=[N+]([O-])O: NC(=O)COC(=O)NC[N+](=O)[O-] | -0.520 | -0.505
NC(O)=COC(=O)NC=[N+]([O-])O: NC(=O)COC(=O)NC[N+](=O)[O-] | -1.780 | -1.747
NC(=O)COC(O)=NC[N+](=O)[O-]: NC(=O)COC(=O)NC[N+](=O)[O-] | -0.809 | -0.823
NCCN=C(O)OCBr: NCCNC(=O)OCBr | -0.604 | -0.674
NCCN=C(O)OCC(F)(F)F: NCCNC(=O)OCC(F)(F)F | -0.704 | -0.752
NCCNC(=O)OC=C(N)O: NCCNC(=O)OCC(N)=O | -1.111 | -1.083
N=C(O)COC(=O)NCCN: NCCNC(=O)OCC(N)=O | -0.533 | -0.514
NCCN=C(O)OC=C(N)O: NCCNC(=O)OCC(N)=O | -1.864 | -1.882
N=C(O)COC(O)=NCCN: NCCNC(=O)OCC(N)=O | -1.215 | -1.253